Bond dissociation enthalpies (computed, gas phase, 298.15 K, from a machine-learned potential, ±0.02 eV)

**[SiH3]C1CCC1**

bond: radicals formed; bond dissociation enthalpy (eV)
- C-H: [SiH3]C1C[CH]C1 + [H]; 4.313
- C-H: [SiH3]C1[CH]CC1 + [H]; 4.253
- C-H: [SiH3][C]1CCC1 + [H]; 4.122
- Si-H: [SiH2]C1CCC1 + [H]; 3.986
- C-Si: [SiH3] + [CH]1CCC1; 3.664

**c1coc(C2CCC2)c1**

- C-H: [c]1ccoc1C1CCC1 + [H]; 5.197
- C-H: [c]1coc(C2CCC2)c1 + [H]; 5.190
- C-H: [c]1ccc(C2CCC2)o1 + [H]; 5.184
- C-C: [c]1ccco1 + [CH]1CCC1; 4.928
- C-H: [CH]1CCC1c1ccco1 + [H]; 4.389
- C-H: [CH]1CC(c2ccco2)C1 + [H]; 4.356
- C-H: c1coc([C]2CCC2)c1 + [H]; 3.722

**c1csc(C2CCC2)c1**

- C-H: [c]1ccc(C2CCC2)s1 + [H]; 5.092
- C-H: [c]1ccsc1C1CCC1 + [H]; 4.999
- C-H: [c]1csc(C2CCC2)c1 + [H]; 4.995
- C-C: [c]1cccs1 + [CH]1CCC1; 4.747
- C-H: [CH]1CC(c2cccs2)C1 + [H]; 4.360
- C-H: [CH]1CCC1c1cccs1 + [H]; 4.356
- C-H: c1csc([C]2CCC2)c1 + [H]; 3.664

**C#CC1CCC(Br)C1**

- C-H: [C]#CC1CCC(Br)C1 + [H]; 5.780
- C-C: [C]#C + BrC1C[CH]CC1; 5.279
- C-H: C#CC1[CH]CC(Br)C1 + [H]; 4.247
- C-H: C#CC1CC[C](Br)C1 + [H]; 4.181
- C-H: C#CC1[CH]C(Br)CC1 + [H]; 4.136
- C-H: C#CC1C[CH]C(Br)C1 + [H]; 4.067
- C-H: C#C[C]1CCC(Br)C1 + [H]; 3.694
- C-Br: C#CC1C[CH]CC1 + [Br]; 2.986

**C#CC1CCC(C#C)C1**

- C-H: [C]#CC1CCC(C#C)C1 + [H]; 5.773
- C-C: [C]#C + C#CC1C[CH]CC1; 5.263
- C-H: C#CC1[CH]C(C#C)CC1 + [H]; 4.296
- C-H: C#CC1[CH]CC(C#C)C1 + [H]; 4.229
- C-H: C#C[C]1CCC(C#C)C1 + [H]; 3.670

**C#CC1CCC(C#N)C1**

- C-H: [C]#CC1CCC(C#N)C1 + [H]; 5.780
- C-C: [C]#C + N#CC1C[CH]CC1; 5.266
- C-C: C#CC1C[CH]CC1 + [C]#N; 5.087
- C-H: C#CC1[CH]C(C#N)CC1 + [H]; 4.313
- C-H: C#CC1[CH]CC(C#N)C1 + [H]; 4.253
- C-H: C#CC1C[CH]C(C#N)C1 + [H]; 4.247
- C-H: C#CC1CC[C](C#N)C1 + [H]; 3.832
- C-H: C#C[C]1CCC(C#N)C1 + [H]; 3.705

**C#CC1CCC(C)C1**

- C-H: [C]#CC1CCC(C)C1 + [H]; 5.765
- C-C: [C]#C + CC1C[CH]CC1; 5.263
- C-H: C#CC1CCC([CH2])C1 + [H]; 4.398
- C-H: C#CC1[CH]C(C)CC1 + [H]; 4.225
- C-H: C#CC1[CH]CC(C)C1 + [H]; 4.222
- C-H: C#CC1C[CH]C(C)C1 + [H]; 4.196
- C-H: C#CC1CC[C](C)C1 + [H]; 4.105
- C-C: C#CC1C[CH]CC1 + [CH3]; 3.729
- C-H: C#C[C]1CCC(C)C1 + [H]; 3.651

**C#CC1CCC(C=O)C1**

- C-H: [C]#CC1CCC(C=O)C1 + [H]; 5.767
- C-C: [C]#C + O=CC1C[CH]CC1; 5.296
- C-H: C#CC1[CH]C(C=O)CC1 + [H]; 4.266
- C-H: C#CC1[CH]CC(C=O)C1 + [H]; 4.261
- C-H: C#CC1C[CH]C(C=O)C1 + [H]; 4.186
- C-H: C#CC1CCC([C]=O)C1 + [H]; 3.884
- C-H: C#CC1CC[C](C=O)C1 + [H]; 3.738
- C-H: C#C[C]1CCC(C=O)C1 + [H]; 3.700
- C-C: C#CC1C[CH]CC1 + [CH]=O; 3.488